Isomers (computed, gas phase, 298.15 K):

**C8H11NO3 (±0.9 kJ/mol)**

isomer: relative enthalpy (kJ/mol)
- CC(=O)CCC(=O)/N=C/[C@H]1CO1: 0.0
- CC(=O)CCC(=O)/N=C\[C@H]1CO1: 1.4

**C5H5F2NO3 (±0.9 kJ/mol)**

- O=C/C=N/OC(=O)CC(F)F: 0.0
- O=C/C=N\OC(=O)CC(F)F: 13.1

**C11H12F3N5O (±1.3 kJ/mol)**

- NC(=O)/C(=N/C1(C(F)(F)F)CCCC1)c1cncnn1: 0.0
- NC(=O)/C(=N\C1(C(F)(F)F)CCCC1)c1cncnn1: 4.2

**C13H12BrF3O (±1.2 kJ/mol)**

- C=C[C@H](OC/C=C\Br)c1ccc(C(F)(F)F)cc1: 0.0
- C=C[C@H](OC/C=C/Br)c1ccc(C(F)(F)F)cc1: 4.7

**C12H21F3N2O (±3 kJ/mol)**

- CC[C@]12CCCC[C@H]1CN(COC(F)(F)F)CN2: 0.0
- CC(C)(C)[C@]12CCN[C@H]1CN[C@H](OC(F)(F)F)C2: 8.1

**C5H8ClF3 (±1.7 kJ/mol)**

- C[C@H](Cl)CCC(F)(F)F: 0.0
- CC(C)(CCl)C(F)(F)F: 6.2
- FC(F)(F)CCCCCl: 13.7
- CCC[C@H](Cl)C(F)(F)F: 25.4